Calculated enthalpies of isomers (gas phase, 298.15 K)

C16H24N2O4S (±1 kcal/mol):

isomer: relative enthalpy (kcal/mol)
- C#C[C@H](OC)[C@H](C)c1cc([C@@H](C)CS(C)(=O)=O)c(CCO)nn1: 74.1
- C#C[C@H]1[C@H](C(C)=O)[C@H](C)N[C@]2(O)[C@H]([C@@H](O)[C@@H]3OCCS3)NC[C@H]12: 46.9
- CO[C@]1(/C=C/c2cnccn2)CCO[C@@](C(C)C)(S(C)(=O)=O)C1: 38.4
- O=C(C[C@H]1CCCCN[C@@H]1S(=O)(=O)c1cocn1)C1CCCC1: 25.9
- C[C@H](N[C@H]1CCCC[C@@H]1C(=O)c1sncc1CCO)[C@]1(O)CO1: 24.1
- CCOc1cc(C(=O)N[C@H]2CC[C@H]3C[C@H](OCC)S[C@H]3C2)no1: 22.5
- C[C@H](O[C@@H]1CCC[C@@H](N(C)C(=O)c2cccnc2)C1)S(C)(=O)=O: 4.1
- COC(=O)NS(=O)(=O)c1ccc(N)cc1C[C@H]1CC[C@@H]1C(C)C: 0.0

C9H12N2O (±0.5 kcal/mol):

- C#Cc1[nH]ccc1[C@H](N)CCO: 46.1
- CC(=O)c1ccnnc1C(C)C: 26.6
- CC(C)Nc1ccc(C=O)cn1: 1.3
- CC(=O)c1cnc(C(C)C)nc1: 0.0

C8H7NO2 (±0.5 kcal/mol):

- C#CCOC(=O)/C=C/CC#N: 53.8
- N#CC/C(O)=C/c1ccco1: 22.1
- N#C/C=C/C=C/C=C/C(=O)O: 17.6
- CC(=O)c1ccncc1C=O: 8.8
- Nc1ccc2cc(O)oc2c1: 0.0

C9H11F3N4O6SSi (±0.3 kcal/mol):

- C[Si@](CSC(N)=O)(c1nc(O)c([N+](=O)[O-])o1)[C@H](C(N)=O)C(F)(F)F: 1.3
- C[Si@](CSC(N)=O)(c1nc(O)c([N+](=O)[O-])o1)[C@@H](C(N)=O)C(F)(F)F: 0.0

C9H16O (±0.2 kcal/mol):

- OC[C@H]1CCC[C@H]1C1CC1: 0.8
- OC[C@H]1CCC[C@@H]1C1CC1: 0.0

C8H9ClO (±0.2 kcal/mol):

- C=C/C=C(/CC=C)C(=O)Cl: 2.4
- C=C/C=C(\CC=C)C(=O)Cl: 0.0

C17H12N4 (±0.3 kcal/mol):

- C(=C\c1c2ccccc2cc2cccnc12)/c1cnn[nH]1: 0.7
- C(=C/c1c2ccccc2cc2cccnc12)/c1cnn[nH]1: 0.0

C6H9FS (±0.4 kcal/mol):

- CC#CC[C@H](F)SC: 30.1
- F[C@H]1S[C@@H]2CCC[C@H]12: 0.0